## Reaction enthalpies from bond strengths (computed, isolated molecules, 298.15 K, bond dissociation enthalpies in kJ/mol, from a machine-learned potential, ±2 kJ/mol)

CCc1ccc(C(F)(F)F)[nH]1 + CCl (chloromethane) → C (methane) + CC(Cl)c1ccc(C(F)(F)F)[nH]1: ΔH -24.6 kJ/mol
  broken: H-C in CCc1ccc(C(F)(F)F)[nH]1 358.2, C-Cl in CCl (chloromethane) 349.7
  formed: H-C in C (methane) 438.0, C-Cl in CC(Cl)c1ccc(C(F)(F)F)[nH]1 294.5

CCc1ccc(O)[nH]1 + CCl (chloromethane) → CC (ethane) + Oc1ccc(CCl)[nH]1: ΔH -7.7 kJ/mol
  broken: C-C in CCc1ccc(O)[nH]1 306.6, C-Cl in CCl (chloromethane) 349.7
  formed: C-C in CC (ethane) 376.5, C-Cl in Oc1ccc(CCl)[nH]1 287.5

CCc1ccc(S(C)(=O)=O)[nH]1 + Cl (hydrogen chloride) → CC(Cl)c1ccc(S(C)(=O)=O)[nH]1 + [H][H] (hydrogen): ΔH 60.1 kJ/mol
  broken: C-H in CCc1ccc(S(C)(=O)=O)[nH]1 358.2, Cl-H in Cl (hydrogen chloride) 431.1
  formed: C-Cl in CC(Cl)c1ccc(S(C)(=O)=O)[nH]1 293.8, H-H in [H][H] (hydrogen) 435.4